Computed vibrations (gas phase, harmonic)

NCc1ccnc2ccccc12, C10H10N2:

Frequencies (harmonic, cm-1): 91, 104, 173, 185, 226, 303, 334, 438, 450, 474, 499, 525, 562, 616, 667, 715, 776, 806, 825, 850, 867, 884, 902, 922, 977, 985, 1004, 1032, 1054, 1089, 1105, 1150, 1160, 1187, 1237, 1270, 1287, 1339, 1371, 1392, 1402, 1425, 1458, 1498, 1506, 1551, 1616, 1641, 1662, 1671, 3061, 3107, 3159, 3182, 3184, 3192, 3204, 3213, 3498, 3580
Zero-point energy: 476.3 kJ/mol
Entropy at 298.15 K (vibrations below 60 cm^-1 counted as 60): 398.8 J/(mol K)
Rotational constants (GHz): 1.408, 0.940, 0.590

C=C[C@@]1(C(=O)CN)CC[C@@H](F)[C@@H]1C, C10H16FNO:

Frequencies (harmonic, cm-1): 30, 50, 78, 98, 113, 148, 184, 194, 224, 242, 275, 296, 297, 344, 380, 411, 441, 490, 534, 575, 613, 647, 698, 765, 778, 867, 890, 903, 936, 946, 970, 995, 1024, 1033, 1047, 1060, 1080, 1099, 1131, 1157, 1164, 1172, 1190, 1225, 1243, 1275, 1291, 1325, 1334, 1342, 1346, 1378, 1386, 1395, 1417, 1418, 1454, 1461, 1484, 1505, 1508, 1513, 1678, 1688, 1757, 3030, 3035, 3044, 3064, 3078, 3088, 3090, 3107, 3115, 3124, 3129, 3140, 3156, 3243, 3504, 3580
Zero-point energy: 655.0 kJ/mol
Entropy at 298.15 K (vibrations below 60 cm^-1 counted as 60): 489.2 J/(mol K)
Rotational constants (GHz): 1.032, 0.634, 0.560

C=C[C@@]1(C(=O)CN)CC[C@@H](F)[C@H]1C, C10H16FNO:

Frequencies (harmonic, cm-1): 40, 61, 76, 91, 131, 166, 185, 219, 233, 238, 256, 276, 309, 333, 383, 408, 447, 484, 546, 611, 665, 682, 725, 764, 832, 874, 888, 909, 930, 938, 953, 968, 977, 1024, 1027, 1053, 1066, 1082, 1106, 1131, 1160, 1175, 1198, 1207, 1230, 1268, 1316, 1324, 1338, 1351, 1357, 1371, 1379, 1387, 1406, 1417, 1455, 1471, 1484, 1504, 1506, 1508, 1674, 1676, 1760, 3031, 3046, 3048, 3061, 3074, 3093, 3112, 3118, 3121, 3130, 3139, 3141, 3157, 3233, 3497, 3578
Zero-point energy: 655.5 kJ/mol
Entropy at 298.15 K (vibrations below 60 cm^-1 counted as 60): 486.2 J/(mol K)
Rotational constants (GHz): 1.326, 0.572, 0.532

C=C[C@@]1(C(=O)CN)CC[C@H](F)[C@@H]1C, C10H16FNO:

Frequencies (harmonic, cm-1): 45, 81, 85, 117, 131, 175, 201, 215, 228, 244, 251, 276, 312, 326, 401, 414, 439, 524, 539, 609, 627, 673, 728, 771, 800, 838, 904, 915, 938, 942, 950, 967, 1001, 1024, 1033, 1037, 1060, 1083, 1096, 1144, 1166, 1184, 1193, 1220, 1239, 1274, 1302, 1318, 1329, 1333, 1359, 1374, 1379, 1388, 1405, 1426, 1455, 1462, 1487, 1502, 1506, 1514, 1679, 1683, 1758, 3008, 3032, 3048, 3068, 3075, 3098, 3110, 3116, 3119, 3131, 3154, 3158, 3171, 3242, 3501, 3576
Zero-point energy: 656.1 kJ/mol
Entropy at 298.15 K (vibrations below 60 cm^-1 counted as 60): 479.6 J/(mol K)
Rotational constants (GHz): 0.866, 0.803, 0.643